**Calculated conformers (gas phase, atoms numbered as in the SMILES, hydrogens last, from a machine-learned potential, ±0.1 kcal/mol)**

C#CC[C@@H](C=C)OC(=O)CC(=O)O:

conformer	shape	relative energy (kcal/mol)
1	C2-C3-C4-C5 178°; C3-C4-C5-C6 -128°; C3-C4-O7-C8 150°; C4-O7-C8-O9 0°; O7-C8-C10-C11 -157°; hydrogen bond O13-H···O9 1.77 Å	0.00
2	C2-C3-C4-C5 63°; C3-C4-C5-C6 121°; C3-C4-O7-C8 81°; C4-O7-C8-O9 6°; O7-C8-C10-C11 78°	0.24
3	C2-C3-C4-C5 -60°; C3-C4-C5-C6 -118°; C3-C4-O7-C8 78°; C4-O7-C8-O9 1°; O7-C8-C10-C11 -179°; hydrogen bond O13-H···O9 1.74 Å	0.31
4	C2-C3-C4-C5 66°; C3-C4-C5-C6 -116°; C3-C4-O7-C8 80°; C4-O7-C8-O9 5°; O7-C8-C10-C11 78°	0.49
5	C2-C3-C4-C5 66°; C3-C4-C5-C6 -116°; C3-C4-O7-C8 84°; C4-O7-C8-O9 -1°; O7-C8-C10-C11 177°; hydrogen bond O13-H···O9 1.75 Å	0.68

C#CC[C@@H](C=C)OC(=O)CC1CC1:

conformer	shape	relative energy (kcal/mol)
1	C2-C3-C4-C5 -60°; C3-C4-C5-C6 -117°; C3-C4-O7-C8 78°; C4-O7-C8-O9 5°; O7-C8-C10-C11 75°	0.00
2	C2-C3-C4-C5 63°; C3-C4-C5-C6 122°; C3-C4-O7-C8 81°; C4-O7-C8-O9 -1°; O7-C8-C10-C11 -174°	0.22
3	C2-C3-C4-C5 -59°; C3-C4-C5-C6 -117°; C3-C4-O7-C8 78°; C4-O7-C8-O9 -1°; O7-C8-C10-C11 153°	0.30
4	C2-C3-C4-C5 -60°; C3-C4-C5-C6 -116°; C3-C4-O7-C8 76°; C4-O7-C8-O9 2°; O7-C8-C10-C11 -175°	0.40
5	C2-C3-C4-C5 -59°; C3-C4-C5-C6 -117°; C3-C4-O7-C8 79°; C4-O7-C8-O9 2°; O7-C8-C10-C11 -152°	0.42

C#CC[C@@H](C=C)OC(=O)CSC:

conformer	shape	relative energy (kcal/mol)
1	C2-C3-C4-C5 63°; C3-C4-C5-C6 121°; C3-C4-O7-C8 81°; C4-O7-C8-O9 4°; O7-C8-C10-S11 90°	0.00
2	C2-C3-C4-C5 63°; C3-C4-C5-C6 127°; C3-C4-O7-C8 86°; C4-O7-C8-O9 -3°; O7-C8-C10-S11 -87°	0.25
3	C2-C3-C4-C5 66°; C3-C4-C5-C6 -115°; C3-C4-O7-C8 81°; C4-O7-C8-O9 4°; O7-C8-C10-S11 90°	0.29
4	C2-C3-C4-C5 -58°; C3-C4-C5-C6 -116°; C3-C4-O7-C8 78°; C4-O7-C8-O9 3°; O7-C8-C10-S11 92°	0.53
5	C2-C3-C4-C5 174°; C3-C4-C5-C6 119°; C3-C4-O7-C8 113°; C4-O7-C8-O9 4°; O7-C8-C10-S11 83°	0.86

C#CCCC(=O)O[C@@H](C=C)CC=C:

conformer	shape	relative energy (kcal/mol)
1	C2-C3-C4-C5 -180°; C3-C4-C5-O6 0°; C4-C5-O7-C8 -180°; C5-O7-C8-C9 155°; O7-C8-C9-C10 -122°	0.00
2	C2-C3-C4-C5 -178°; C3-C4-C5-O6 2°; C4-C5-O7-C8 175°; C5-O7-C8-C9 138°; O7-C8-C9-C10 128°	0.02
3	C2-C3-C4-C5 -64°; C3-C4-C5-O6 113°; C4-C5-O7-C8 175°; C5-O7-C8-C9 152°; O7-C8-C9-C10 -1°	0.16
4	C2-C3-C4-C5 -69°; C3-C4-C5-O6 -29°; C4-C5-O7-C8 176°; C5-O7-C8-C9 161°; O7-C8-C9-C10 3°	0.23
5	C2-C3-C4-C5 69°; C3-C4-C5-O6 31°; C4-C5-O7-C8 -178°; C5-O7-C8-C9 154°; O7-C8-C9-C10 -127°	0.31

C#CCCC(=O)O[C@@H](C=C)P(C)C:

conformer	shape	relative energy (kcal/mol)
1	C2-C3-C4-C5 70°; C3-C4-C5-O6 37°; C4-C5-O7-C8 -177°; C5-O7-C8-C9 133°; O7-C8-C9-C10 5°	0.00
2	C2-C3-C4-C5 -63°; C3-C4-C5-O6 142°; C4-C5-O7-C8 -174°; C5-O7-C8-C9 95°; O7-C8-C9-C10 6°	0.79
3	C2-C3-C4-C5 178°; C3-C4-C5-O6 -2°; C4-C5-O7-C8 -179°; C5-O7-C8-C9 89°; O7-C8-C9-C10 -121°	1.57
4	C2-C3-C4-C5 69°; C3-C4-C5-O6 34°; C4-C5-O7-C8 -177°; C5-O7-C8-C9 131°; O7-C8-C9-C10 152°	1.60
5	C2-C3-C4-C5 -179°; C3-C4-C5-O6 2°; C4-C5-O7-C8 -177°; C5-O7-C8-C9 90°; O7-C8-C9-C10 -134°	1.91